Computed acidities of C#CCC#CCOC (gas phase, 298.15 K, ±0.5 kcal/mol):

ion formed	atom	deprotonation enthalpy (kcal/mol)
[C-]#CCC#CCOC	C	374.7